Bonds broken and formed (computed, isolated molecules, 298.15 K, bond dissociation enthalpies in kJ/mol, machine-learned potential, ±2 kJ/mol)

NCNC(=O)OCC(=O)O + hydrogen ([H][H]) → ammonia (N) + CNC(=O)OCC(=O)O; broken N-C in NCNC(=O)OCC(=O)O 350.5, H-H in hydrogen ([H][H]) 435.4; formed N-H in ammonia (N) 448.6, C-H in CNC(=O)OCC(=O)O 394.7; ΔH 785.9 - 843.3 = -57.4 kJ/mol